## Electron affinities of radicals, computed (gas phase, 298.15 K, machine-learned potential, ±1.9 kJ/mol)

| radical | anion | electron affinity (kJ/mol) |
| --- | --- | --- |
| CN=C(C[O])CC#N | CN=C(C[O-])CC#N | 270 |
| CN=C([CH]C#N)CO | CN=C([CH-]C#N)CO | 268 |